Reaction enthalpies from bond strengths, calculated (gas phase, 298.15 K, bond dissociation enthalpies in kcal/mol, ±0.6 kcal/mol)

C=CC(OC=CBr)c1ccc(C)cc1 + ClCl -> C=CC(Cl)OC=CBr + Cc1ccc(Cl)cc1: ΔH -21.2 kcal/mol
  broken: C-C in C=CC(OC=CBr)c1ccc(C)cc1 87.8, Cl-Cl in ClCl 57.8
  formed: C-Cl in C=CC(Cl)OC=CBr 69.6, C-Cl in Cc1ccc(Cl)cc1 97.2

C=CC(OC=CC(=O)OC)[N+](=O)[O-] + O -> C=CC(O)[N+](=O)[O-] + COC(=O)C=CO: ΔH -7.9 kcal/mol
  broken: C-O in C=CC(OC=CC(=O)OC)[N+](=O)[O-] 50.4, O-H in O 118.6
  formed: C-O in C=CC(O)[N+](=O)[O-] 82.6, O-H in COC(=O)C=CO 94.3